Binding of pairs of molecules, calculated (isolated molecules, best geometry found, against the relaxed molecules far apart, ±0.004 eV)

pair: interaction energy (eV), closest contact
O=C1NC[C@@H]1O with hydrogen fluoride (F): -0.633, O···H 1.62 Å